Computed bond strengths (gas phase, 298.15 K, machine-learned potential, ±0.02 eV):

C=CC1CC(=O)N(C(=O)OC)C1

bond  radicals formed                   bond dissociation enthalpy (eV)
C-H   C=C[C]1CC(=O)N(C(=O)OC)C1 + [H]   3.581
C-O   C=CC1CC(=O)N(C([O])=O)C1 + [CH3]  3.735
C-H   C=CC1[CH]C(=O)N(C(=O)OC)C1 + [H]  4.116
C-H   C=CC1[CH]N(C(=O)OC)C(=O)C1 + [H]  4.124
C-O   C=CC1CC(=O)N([C]=O)C1 + C[O]      4.235
C-C   [CH]=C + COC(=O)N1C[CH]CC1=O      4.258
C-H   [CH2]OC(=O)N1CC(C=C)CC1=O + [H]   4.298
C-N   C=CC1C[N]C(=O)C1 + CO[C]=O        4.359
C-H   C=[C]C1CC(=O)N(C(=O)OC)C1 + [H]   4.688
C-H   [CH]=CC1CC(=O)N(C(=O)OC)C1 + [H]  4.815

COc1ccc(-c2cccc(N(C)C)c2)cc1

bond  radicals formed                         bond dissociation enthalpy (eV)
C-O   [CH3] + CN(C)c1cccc(-c2ccc([O])cc2)c1   2.708
C-N   C[N]c1cccc(-c2ccc(OC)cc2)c1 + [CH3]     3.023
C-H   [CH2]N(C)c1cccc(-c2ccc(OC)cc2)c1 + [H]  3.905
C-N   COc1ccc(-c2c[c]ccc2)cc1 + C[N]C         4.092
C-H   [CH2]Oc1ccc(-c2cccc(N(C)C)c2)cc1 + [H]  4.223
C-O   C[O] + CN(C)c1cccc(-c2cc[c]cc2)c1       4.416
C-H   COc1ccc(-c2[c]c(N(C)C)ccc2)cc1 + [H]    4.814
C-H   COc1ccc(-c2cc[c]c(N(C)C)c2)cc1 + [H]    4.833
C-H   COc1ccc(-c2c[c]cc(N(C)C)c2)cc1 + [H]    4.861
C-H   COc1c[c]c(-c2cccc(N(C)C)c2)cc1 + [H]    4.868
C-H   COc1[c]cc(-c2cccc(N(C)C)c2)cc1 + [H]    4.871
C-H   COc1ccc(-c2[c]ccc(N(C)C)c2)cc1 + [H]    4.924
C-C   COc1cc[c]cc1 + CN(C)c1c[c]ccc1          5.145

N#CCOC(=O)C(O)C=O

bond  radicals formed             bond dissociation enthalpy (eV)
C-C   N#CCOC(=O)[CH]O + [CH]=O    2.829
C-C   N#CCO[C]=O + O=C[CH]O       3.082
C-H   N#CCOC(=O)[C](O)C=O + [H]   3.295
C-O   [CH2]C#N + [O]C(=O)C(O)C=O  3.357
C-O   N#CCOC(=O)[CH]C=O + [OH]    3.695
C-H   N#CCOC(=O)C(O)[C]=O + [H]   3.955
C-H   N#C[CH]OC(=O)C(O)C=O + [H]  3.968
C-O   N#CC[O] + O=[C]C(O)C=O      4.283
O-H   N#CCOC(=O)C([O])C=O + [H]   4.762
C-C   [C]#N + [CH2]OC(=O)C(O)C=O  4.942

CC(C)c1nccc(O)n1

bond  radicals formed             bond dissociation enthalpy (eV)
C-C   [CH3] + C[CH]c1nccc(O)n1    3.392
C-H   C[C](C)c1nccc(O)n1 + [H]    3.732
C-C   C[CH]C + Oc1ccn[c]n1        4.372
C-H   [CH2]C(C)c1nccc(O)n1 + [H]  4.442
O-H   CC(C)c1nccc([O])n1 + [H]    4.471
C-H   CC(C)c1n[c]cc(O)n1 + [H]    4.657
C-O   CC(C)c1n[c]ccn1 + [OH]      5.013
C-H   CC(C)c1nc[c]c(O)n1 + [H]    5.037